Reaction thermochemistry (calculated, gas phase, 298.15 K, machine-learned potential, ±0.6 kcal/mol):

reaction: type; reaction enthalpy (kcal/mol)
CC(CO)CCO + C → CCC(C)CO + CO: exchange of groups with methane; 7.5
C#CCc1cncs1 + O[N+](=O)[O-] → C#CCc1cnc([N+](=O)[O-])s1 + O: nitration of the aromatic ring with nitric acid; -23.8
C=CCC=CC(F)(F)F + BrBr → FC(F)(F)C=CCC(Br)CBr: addition of bromine to the C=C bond; -29.7
NCCc1ccco1 + C → CCN + Cc1ccco1: exchange of groups with methane; 3.2